Conformers, computed (isolated molecules, atoms numbered as in the SMILES, hydrogens last, from a machine-learned potential, ±0.4 kJ/mol)

**C[C@@H](COc1c[nH]nn1)O[C@@H]1[C@H](NN)NC[C@H]1C(=O)B(O)O**

conformer  shape                                                                                                                                                               ΔE (kJ/mol)
1          C1-C2-C3-O4 -60°; C2-C3-O4-C5 102°; C3-O4-C5-C6 -179°; C1-C2-O10-C11 82°; C2-O10-C11-C12 -167°; hydrogen bond N14-H···O10 2.29 Å; hydrogen bond O21-H···N15 1.79 Å  0.00
2          C1-C2-C3-O4 -62°; C2-C3-O4-C5 -79°; C3-O4-C5-C6 3°; C1-C2-O10-C11 86°; C2-O10-C11-C12 -113°; hydrogen bond O22-H···O19 2.27 Å                                       8.66
3          C1-C2-C3-O4 -62°; C2-C3-O4-C5 180°; C3-O4-C5-C6 179°; C1-C2-O10-C11 81°; C2-O10-C11-C12 -166°; hydrogen bond O21-H···O19 2.25 Å                                     16.08
4          C1-C2-C3-O4 -175°; C2-C3-O4-C5 -97°; C3-O4-C5-C6 169°; C1-C2-O10-C11 119°; C2-O10-C11-C12 -104°; hydrogen bond O22-H···O19 2.15 Å                                   19.94
5          C1-C2-C3-O4 168°; C2-C3-O4-C5 51°; C3-O4-C5-C6 -155°; C1-C2-O10-C11 79°; C2-O10-C11-C12 -106°                                                                       24.02

**C[C@@H](COc1cc(CO)[nH]c1S(=O)(=O)c1nn[nH]n1)CC(C)(C)C**

conformer  shape                                                                                        ΔE (kJ/mol)
1          C1-C2-C3-O4 59°; C2-C3-O4-C5 165°; C3-O4-C5-C6 9°; C6-C7-C8-O9 -146°; C7-C8-O9-H34 63°       0.00
2          C1-C2-C3-O4 -62°; C2-C3-O4-C5 176°; C3-O4-C5-C6 5°; C6-C7-C8-O9 146°; C7-C8-O9-H34 -65°      4.30
3          C1-C2-C3-O4 -58°; C2-C3-O4-C5 -159°; C3-O4-C5-C6 -100°; C6-C7-C8-O9 143°; C7-C8-O9-H34 -65°  6.53
4          C1-C2-C3-O4 63°; C2-C3-O4-C5 103°; C3-O4-C5-C6 27°; C6-C7-C8-O9 51°; C7-C8-O9-H34 53°        11.96
5          C1-C2-C3-O4 49°; C2-C3-O4-C5 177°; C3-O4-C5-C6 -3°; C6-C7-C8-O9 164°; C7-C8-O9-H34 166°      14.25

**C[C@@H](COc1ccc2cccnc2c1)OC1(C)CCC1**

conformer  shape                                                                                           ΔE (kJ/mol)
1          C1-C2-C3-O4 -172°; C2-C3-O4-C5 78°; C3-O4-C5-C6 -178°; C1-C2-O15-C16 110°; C2-O15-C16-C17 -67°  0.00
2          C1-C2-C3-O4 -65°; C2-C3-O4-C5 -179°; C3-O4-C5-C6 180°; C1-C2-O15-C16 133°; C2-O15-C16-C17 173°  1.31
3          C1-C2-C3-O4 -173°; C2-C3-O4-C5 78°; C3-O4-C5-C6 -178°; C1-C2-O15-C16 116°; C2-O15-C16-C17 73°   2.45
4          C1-C2-C3-O4 -64°; C2-C3-O4-C5 178°; C3-O4-C5-C6 -179°; C1-C2-O15-C16 172°; C2-O15-C16-C17 -47°  2.49
5          C1-C2-C3-O4 -170°; C2-C3-O4-C5 -177°; C3-O4-C5-C6 179°; C1-C2-O15-C16 117°; C2-O15-C16-C17 75°  2.74

**C[C@@H](COc1ccccc1)CC(N)=O**

conformer  shape                                                                                              ΔE (kJ/mol)
1          C1-C2-C3-O4 68°; C2-C3-O4-C5 177°; C3-O4-C5-C6 -178°; C1-C2-C11-C12 -179°; C2-C11-C12-N13 104°     0.00
2          C1-C2-C3-O4 171°; C2-C3-O4-C5 74°; C3-O4-C5-C6 -172°; C1-C2-C11-C12 -65°; C2-C11-C12-N13 -92°      4.14
3          C1-C2-C3-O4 -174°; C2-C3-O4-C5 -179°; C3-O4-C5-C6 -1°; C1-C2-C11-C12 65°; C2-C11-C12-N13 80°       6.85
4          C1-C2-C3-O4 -176°; C2-C3-O4-C5 -180°; C3-O4-C5-C6 -178°; C1-C2-C11-C12 -66°; C2-C11-C12-N13 -174°  7.28
5          C1-C2-C3-O4 -60°; C2-C3-O4-C5 -179°; C3-O4-C5-C6 0°; C1-C2-C11-C12 170°; C2-C11-C12-N13 157°       7.69

**C[C@@H](c1nccnn1)c1nocc1O[C@@H](C)COc1ccccc1**

conformer  shape                                                                                                 ΔE (kJ/mol)
1          C1-C2-C3-N4 -81°; C1-C2-C9-N10 3°; C12-C13-O14-C15 -30°; C13-O14-C15-C16 163°; O14-C15-C17-O18 171°   0.00
2          C1-C2-C3-N4 70°; C1-C2-C9-N10 11°; C12-C13-O14-C15 -9°; C13-O14-C15-C16 82°; O14-C15-C17-O18 177°     5.90
3          C1-C2-C3-N4 71°; C1-C2-C9-N10 16°; C12-C13-O14-C15 21°; C13-O14-C15-C16 146°; O14-C15-C17-O18 73°     7.93
4          C1-C2-C3-N4 -102°; C1-C2-C9-N10 12°; C12-C13-O14-C15 125°; C13-O14-C15-C16 167°; O14-C15-C17-O18 67°  9.91
5          C1-C2-C3-N4 173°; C1-C2-C9-N10 99°; C12-C13-O14-C15 -34°; C13-O14-C15-C16 171°; O14-C15-C17-O18 -63°  10.81

**C[C@@](COc1cnccn1)(CB(O)O)[C@H]1CCS[C@H]1C(=O)O**

conformer  shape                                                                                                                              ΔE (kJ/mol)
1          C1-C2-C3-O4 -61°; C2-C3-O4-C5 -180°; C3-O4-C5-C6 -1°; C1-C2-C11-B12 -176°; C2-C11-B12-O13 -108°; hydrogen bond O13-H···O21 1.91 Å  0.00
2          C1-C2-C3-O4 157°; C2-C3-O4-C5 165°; C3-O4-C5-C6 22°; C1-C2-C11-B12 -68°; C2-C11-B12-O13 -167°; hydrogen bond O22-H···N10 2.03 Å    1.01
3          C1-C2-C3-O4 -179°; C2-C3-O4-C5 -177°; C3-O4-C5-C6 178°; C1-C2-C11-B12 -50°; C2-C11-B12-O13 118°                                    3.22
4          C1-C2-C3-O4 -52°; C2-C3-O4-C5 -110°; C3-O4-C5-C6 -176°; C1-C2-C11-B12 -176°; C2-C11-B12-O13 70°                                    3.79
5          C1-C2-C3-O4 55°; C2-C3-O4-C5 162°; C3-O4-C5-C6 19°; C1-C2-C11-B12 -73°; C2-C11-B12-O13 82°                                         20.92